## Vibrations (computed, isolated molecules, harmonic)

### O=C(C[SiH3])SCS, C3H8OS2Si

Harmonic vibrations (cm^-1): 35, 47, 101, 109, 166, 214, 264, 311, 367, 482, 521, 572, 585, 664, 698, 739, 772, 778, 877, 932, 962, 967, 977, 1043, 1159, 1201, 1211, 1246, 1421, 1448, 1725, 2263, 2273, 2279, 2711, 3057, 3092, 3123, 3161
Zero-point energy: 2.762 eV
Entropy at 298.15 K (vibrations below 60 cm^-1 counted as 60): 416.7 J/(mol K)
Rotational constants (GHz): 2.434, 0.786, 0.721

### C[Si](C)(C)OB(O)N1CCCSC1, C7H18BNO2SSi

Harmonic vibrations (cm^-1): 7, 15, 56, 65, 91, 133, 144, 161, 180, 188, 200, 218, 240, 255, 275, 297, 332, 365, 408, 443, 473, 482, 545, 616, 664, 672, 675, 686, 696, 704, 734, 766, 776, 810, 847, 865, 870, 876, 897, 918, 993, 1042, 1064, 1072, 1123, 1171, 1205, 1260, 1278, 1288, 1294, 1298, 1304, 1314, 1332, 1382, 1385, 1406, 1456, 1458, 1463, 1468, 1470, 1475, 1476, 1478, 1482, 1500, 1523, 2995, 3018, 3025, 3028, 3031, 3031, 3034, 3086, 3100, 3104, 3108, 3112, 3114, 3116, 3119, 3131, 3148, 3895
Zero-point energy: 7.023 eV
Entropy at 298.15 K (vibrations below 60 cm^-1 counted as 60): 545.2 J/(mol K)
Rotational constants (GHz): 1.077, 0.351, 0.307